# Computed reaction thermochemistry (isolated molecules, 298.15 K, machine-learned potential, ±0.03 eV)

reaction,type,ΔH (eV)
N#CC=C=CCC1CC1 + BrBr -> N#CC=C(Br)C(Br)CC1CC1,addition of bromine to the C=C bond,-1.712
N#CC=C=CCC1CC1 + C -> C=C=CCC1CC1 + CC#N,exchange of groups with methane,0.081
N#CC=C=CCC1CC1 + O -> N#CC=CC(O)CC1CC1,addition of water to the C=C bond,-1.024
N#CC=C=CCC1CC1 + C -> C#N + CC=C=CCC1CC1,exchange of groups with methane,0.365
COc1cc(S)n[nH]1 + ClCl -> Sc1cc(OCCl)[nH]n1 + Cl,chlorination of a saturated carbon,-1.245
COc1cc(S)n[nH]1 + ClCl -> COc1[nH]nc(S)c1Cl + Cl,chlorination of the aromatic ring,-1.013
COc1cc(S)n[nH]1 + O[N+](=O)[O-] -> COc1[nH]nc(S)c1[N+](=O)[O-] + O,nitration of the aromatic ring with nitric acid,-1.080
COC(=O)COCC=O + C -> CCOCC=O + COC=O,exchange of groups with methane,0.247
COC(=O)COCC=O + NO -> COC(=O)COCC=NO + O,oxime formation,-0.591
COC(=O)COCC=O + C -> C=O + CCOCC(=O)OC,exchange of groups with methane,0.326
COC(=O)COCC=O + C#N -> COC(=O)COCC(O)C#N,addition of hydrogen cyanide to the carbonyl group,-0.809
COc1ccccc1 + ClCl -> COc1ccc(Cl)cc1 + Cl,chlorination of the aromatic ring,-1.261
COc1ccccc1 + ClCl -> COc1cccc(Cl)c1 + Cl,chlorination of the aromatic ring,-1.285
COc1ccccc1 + O[N+](=O)[O-] -> COc1cccc([N+](=O)[O-])c1 + O,nitration of the aromatic ring with nitric acid,-1.347
COc1ccccc1 + O[N+](=O)[O-] -> COc1ccc([N+](=O)[O-])cc1 + O,nitration of the aromatic ring with nitric acid,-1.374
CSC(CO)=NO + ClCl -> OCC(=NO)SCCl + Cl,chlorination of a saturated carbon,-1.153
CSC(CO)=NO + OO -> CS(=O)C(CO)=NO + O,oxidation of the sulfur atom with hydrogen peroxide,-2.140
CSC(CO)=NO + C -> CCO + CSC=NO,exchange of groups with methane,0.262
CSC(CO)=NO + [H][H] -> CSC(CO)NO,hydrogenation of the C=N bond,-0.556
CCCCOO + CSC -> CCCCO + CS(C)=O,oxidation of dimethyl sulfide by the hydroperoxide,-1.938
CCCCOO + ClCl -> OOCCCCCl + Cl,chlorination of a saturated carbon,-1.272
CCCCOO + ClCl -> CCCC(Cl)OO + Cl,chlorination of a saturated carbon,-1.500
CCCCOO + [H][H] -> CCCCO + O,reduction of the hydroperoxide with hydrogen,-3.260
Sc1ccc(S)o1 + O[N+](=O)[O-] -> O=[N+]([O-])c1cc(S)oc1S + O,nitration of the aromatic ring with nitric acid,-1.226
Sc1ccc(S)o1 + ClCl -> Sc1cc(Cl)c(S)o1 + Cl,chlorination of the aromatic ring,-1.110
C#CNC(N)C(=O)O -> C#CNCN + O=C=O,loss of carbon dioxide,-0.237
C#CNC(N)C(=O)O + C -> C#CNC(C)N + O=CO,exchange of groups with methane,0.323
C#CNC(N)C(=O)O + CN -> C#CNC(N)C(=O)NC + O,condensation of the acid with methylamine,-0.461
C#CNC(N)C(=O)O + ClCl -> C#CNC(N)(Cl)C(=O)O + Cl,chlorination of a saturated carbon,-1.314
CNCN(C)C + ClCl -> CNC(Cl)N(C)C + Cl,chlorination of a saturated carbon,-1.609
CNCN(C)C + ClCl -> CNCN(C)CCl + Cl,chlorination of a saturated carbon,-1.520
c1onc2c1CCCC2 + ClCl -> ClC1CCc2conc2C1 + Cl,chlorination of a saturated carbon,-1.337
c1onc2c1CCCC2 + ClCl -> Clc1onc2c1CCCC2 + Cl,chlorination of the aromatic ring,-1.188
c1onc2c1CCCC2 + ClCl -> ClC1CCCc2conc21 + Cl,chlorination of a saturated carbon,-1.230
c1onc2c1CCCC2 + O[N+](=O)[O-] -> O=[N+]([O-])c1onc2c1CCCC2 + O,nitration of the aromatic ring with nitric acid,-1.030
OCCc1c[nH]nn1 + ClCl -> OCC(Cl)c1c[nH]nn1 + Cl,chlorination of a saturated carbon,-1.265
OCCc1c[nH]nn1 + ClCl -> OC(Cl)Cc1c[nH]nn1 + Cl,chlorination of a saturated carbon,-1.522
OCCc1c[nH]nn1 -> C=Cc1c[nH]nn1 + O,loss of water,0.396
OCCc1c[nH]nn1 + C -> CCO + Cc1c[nH]nn1,exchange of groups with methane,0.211
CCC1CCCC1SC + ClCl -> CCC1CC(Cl)CC1SC + Cl,chlorination of a saturated carbon,-1.367
CCC1CCCC1SC + ClCl -> CCC1CCCC1SCCl + Cl,chlorination of a saturated carbon,-1.196
CCC1CCCC1SC + C -> CC + CSC1CCCC1C,exchange of groups with methane,0.128
CCC1CCCC1SC + OO -> CCC1CCCC1S(C)=O + O,oxidation of the sulfur atom with hydrogen peroxide,-2.326